**Proton affinities (calculated, isolated molecules, 298.15 K, from a machine-learned potential, ±2 kJ/mol)**

c1ccc2scnc2c1:

| ion formed | atom | proton affinity (kJ/mol) |
| --- | --- | --- |
| c1ccc2sc[nH+]c2c1 | N | 914 |

CC#CC(=O)CC=O:

| ion formed | atom | proton affinity (kJ/mol) |
| --- | --- | --- |
| CC#CC(=[OH+])CC=O | O | 859 |

ClCSCCl:

| ion formed | atom | proton affinity (kJ/mol) |
| --- | --- | --- |
| ClC[SH+]CCl | S | 763 |

CC#CS:

| ion formed | atom | proton affinity (kJ/mol) |
| --- | --- | --- |
| CC#C[SH2+] | S | 743 |

CNC(=O)CNC(C)=O:

| ion formed | atom | proton affinity (kJ/mol) |
| --- | --- | --- |
| CNC(=[OH+])CNC(C)=O | O | 932 |
| CNC(=O)CNC(C)=[OH+] | O | 932 |

O=C(C=CCO)C1CC1:

| ion formed | atom | proton affinity (kJ/mol) |
| --- | --- | --- |
| OCC=CC(=[OH+])C1CC1 | O | 882 |